Electron affinities of radicals, calculated (isolated molecules, 298.15 K, ±0.6 kcal/mol):

| radical | anion | electron affinity (kcal/mol) |
| --- | --- | --- |
| CC([O])(C#N)Cc1ccccc1 | CC([O-])(C#N)Cc1ccccc1 | 70.0 |
| COC(=O)[CH]NC(=O)OCC(N)=O | COC(=O)[CH-]NC(=O)OCC(N)=O | 51.6 |
| COC(=O)C[N]C(=O)OCC(N)=O | COC(=O)C[N-]C(=O)OCC(N)=O | 76.5 |
| COC(=O)CNC(=O)O[CH]C(N)=O | COC(=O)CNC(=O)O[CH-]C(N)=O | 36.3 |
| COC(=O)CNC(=O)OCC([NH])=O | COC(=O)CNC(=O)OCC([NH-])=O | 74.5 |
| O=C1[C](F)CCC1C(F)(F)F | O=C1[C-](F)CCC1C(F)(F)F | 49.8 |
| O=C1[C](C(F)(F)F)CCC1F | O=C1[C-](C(F)(F)F)CCC1F | 66.6 |
| COC(=O)[CH]C(=O)OC(C)CS(C)=O | COC(=O)[CH-]C(=O)OC(C)CS(C)=O | 73.3 |
| [CH2]S(=O)CC(C)OC(=O)CC(=O)OC | [CH2-]S(=O)CC(C)OC(=O)CC(=O)OC | 45.1 |
| [CH2]S(=O)(=O)C1(COC2CCCC2)CCC1 | [CH2-]S(=O)(=O)C1(COC2CCCC2)CCC1 | 53.1 |